## Acidities, calculated (gas phase, 298.15 K, ±0.02 eV)

### NC(=O)N1CCC(C=O)CC1

ion formed: atom; deprotonation enthalpy (eV)
[NH-]C(=O)N1CCC(C=O)CC1: N; 15.360
NC(=O)N1CC[C-](C=O)CC1: C; 15.459

### NC(=O)N1CCC(CO)CC1

[NH-]C(=O)N1CCC(CO)CC1: N; 15.474
NC(=O)N1CCC(C[O-])CC1: O; 15.968

### NC(=O)N1CCC(Cl)CC1

[NH-]C(=O)N1CCC(Cl)CC1: N; 15.386

### NC(=O)N1CCC(F)CC1

[NH-]C(=O)N1CCC(F)CC1: N; 15.448

### NC(=O)N1CCC(N)CC1

[NH-]C(=O)N1CCC(N)CC1: N; 15.533
[NH-]C1CCN(C(N)=O)CC1: N; 16.758

### NC(=O)N1CCC(S)CC1

NC(=O)N1CCC([S-])CC1: S; 14.967
[NH-]C(=O)N1CCC(S)CC1: N; 15.440

### NC(=O)N1CCC([N+](=O)[O-])CC1

NC(=O)N1CC[C-]([N+](=O)[O-])CC1: C; 15.192
[NH-]C(=O)N1CCC([N+](=O)[O-])CC1: N; 15.198

### NC1CCN(Br)CC1

[NH-]C1CCN(Br)CC1: N; 16.787